Conformers, computed (isolated molecules, atoms numbered as in the SMILES, hydrogens last, from a machine-learned potential, ±0.1 kcal/mol):

**CCO[C@@H]1CN(C(C)(C)C)C[C@@H]2CCN[C@H]21**

conformer,shape,ΔE (kcal/mol)
1,C1-C2-O3-C4 -179°; C2-O3-C4-C5 -84°; C5-N6-C7-C8 57°; O3 on C4 equatorial; C7 on N6 equatorial; C13 on C12 equatorial; N15 on C16 equatorial,0.00
2,C1-C2-O3-C4 -178°; C2-O3-C4-C5 -145°; C5-N6-C7-C8 58°; O3 on C4 equatorial; C7 on N6 equatorial; C13 on C12 equatorial; N15 on C16 equatorial,0.48
3,C1-C2-O3-C4 -85°; C2-O3-C4-C5 -93°; C5-N6-C7-C8 175°; O3 on C4 equatorial; C7 on N6 equatorial; C13 on C12 equatorial; N15 on C16 equatorial,0.73
4,C1-C2-O3-C4 -65°; C2-O3-C4-C5 -72°; C5-N6-C7-C8 -179°; O3 on C4 equatorial; C7 on N6 equatorial; C13 on C12 equatorial; N15 on C16 equatorial,1.45
5,C1-C2-O3-C4 176°; C2-O3-C4-C5 -88°; C5-N6-C7-C8 59°; O3 on C4 equatorial; C7 on N6 equatorial; C13 on C12 equatorial; N15 on C16 equatorial,2.32

**CCO[C@@H]1CN(C(C)(C)C)C[C@H]2CCN[C@@H]21**

conformer,shape,ΔE (kcal/mol)
1,C1-C2-O3-C4 -170°; C2-O3-C4-C5 -65°; C5-N6-C7-C8 61°; O3 on C4 axial; C7 on N6 equatorial; C13 on C12 equatorial; N15 on C16 equatorial,0.00
2,C1-C2-O3-C4 -83°; C2-O3-C4-C5 -86°; C5-N6-C7-C8 -56°; O3 on C4 axial; C7 on N6 equatorial; C13 on C12 equatorial; N15 on C16 equatorial,1.48
3,C1-C2-O3-C4 -175°; C2-O3-C4-C5 -128°; C5-N6-C7-C8 66°; O3 on C4 axial; C7 on N6 equatorial; C13 on C12 equatorial; N15 on C16 equatorial,1.66
4,C1-C2-O3-C4 71°; C2-O3-C4-C5 -107°; C5-N6-C7-C8 -174°; O3 on C4 axial; C7 on N6 equatorial; C13 on C12 equatorial; N15 on C16 equatorial,1.89

**CCO[C@@H]1CN(C(C)(C)C)C[C@H]2CCN[C@H]21**

conformer,shape,ΔE (kcal/mol)
1,C1-C2-O3-C4 -177°; C2-O3-C4-C5 -80°; C5-N6-C7-C8 64°; O3 on C4 equatorial; C7 on N6 equatorial; C13 on C12 axial; N15 on C16 equatorial,0.00
2,C1-C2-O3-C4 -166°; C2-O3-C4-C5 -58°; C5-N6-C7-C8 177°; O3 on C4 axial; C7 on N6 equatorial; C13 on C12 equatorial; N15 on C16 axial,1.34
3,C1-C2-O3-C4 111°; C2-O3-C4-C5 -72°; C5-N6-C7-C8 178°; O3 on C4 equatorial; C7 on N6 equatorial; C13 on C12 axial; N15 on C16 equatorial,1.52
4,C1-C2-O3-C4 162°; C2-O3-C4-C5 -169°; C5-N6-C7-C8 65°; O3 on C4 equatorial; C7 on N6 equatorial; C13 on C12 axial; N15 on C16 equatorial,2.18
5,C1-C2-O3-C4 -175°; C2-O3-C4-C5 -150°; C5-N6-C7-C8 -60°; O3 on C4 axial; C7 on N6 equatorial; C13 on C12 equatorial; N15 on C16 axial,2.59